# Effects of one substituent, computed (isolated molecules, 298.15 K, ±2 kJ/mol)

## Bond dissociation enthalpy

substituent	molecule	product	bond dissociation enthalpy (kJ/mol)
trimethylsilyl	C[Si](C)(C)C(Cl)CCS	C[Si](C)(C)[CH]CCS + [Cl]	348
H	SCCCCl	[CH2]CCS + [Cl]	358
cyanomethyl	N#CCC(Cl)CCS	N#CC[CH]CCS + [Cl]	358
benzyl	SCCC(Cl)Cc1ccccc1	SCC[CH]Cc1ccccc1 + [Cl]	360
propargyl	C#CCC(Cl)CCS	C#CC[CH]CCS + [Cl]	360
hydroxymethyl	OCC(Cl)CCS	OC[CH]CCS + [Cl]	365

## Deprotonation enthalpy

substituent	molecule	product	deprotonation enthalpy (kJ/mol)
carboxy	O=C(O)CC(=O)c1cccc(S)c1	O=C(O)[CH-]C(=O)c1cccc(S)c1	1356
nitro	O=C(C[N+](=O)[O-])c1cccc(S)c1	O=C([CH-][N+](=O)[O-])c1cccc(S)c1	1378
cyano	N#CCC(=O)c1cccc(S)c1	N#C[CH-]C(=O)c1cccc(S)c1	1387
methylsulfonyl	CS(=O)(=O)CC(=O)c1cccc(S)c1	CS(=O)(=O)[CH-]C(=O)c1cccc(S)c1	1393
carbamoyl	NC(=O)CC(=O)c1cccc(S)c1	NC(=O)[CH-]C(=O)c1cccc(S)c1	1396
acetyl	CC(=O)CC(=O)c1cccc(S)c1	CC(=O)[CH-]C(=O)c1cccc(S)c1	1401
trifluoromethyl	O=C(CC(F)(F)F)c1cccc(S)c1	O=C([CH-]C(F)(F)F)c1cccc(S)c1	1428
phenyl	O=C(Cc1ccccc1)c1cccc(S)c1	O=C([CH-]c1ccccc1)c1cccc(S)c1	1432
vinyl	C=CCC(=O)c1cccc(S)c1	C=C[CH-]C(=O)c1cccc(S)c1	1440
mercapto	O=C(CS)c1cccc(S)c1	O=C([CH-]S)c1cccc(S)c1	1446
methylthio	CSCC(=O)c1cccc(S)c1	CS[CH-]C(=O)c1cccc(S)c1	1457
bromo	O=C(CBr)c1cccc(S)c1	O=C([CH-]Br)c1cccc(S)c1	1459
benzyl	O=C(CCc1ccccc1)c1cccc(S)c1	O=C([CH-]Cc1ccccc1)c1cccc(S)c1	1474
tert-butyl	CC(C)(C)CC(=O)c1cccc(S)c1	CC(C)(C)[CH-]C(=O)c1cccc(S)c1	1481
amino	NCC(=O)c1cccc(S)c1	N[CH-]C(=O)c1cccc(S)c1	1485
cyclopropyl	O=C(CC1CC1)c1cccc(S)c1	O=C([CH-]C1CC1)c1cccc(S)c1	1486
aminomethyl	NCCC(=O)c1cccc(S)c1	NC[CH-]C(=O)c1cccc(S)c1	1487
methoxy	COCC(=O)c1cccc(S)c1	CO[CH-]C(=O)c1cccc(S)c1	1487
isopropyl	CC(C)CC(=O)c1cccc(S)c1	CC(C)[CH-]C(=O)c1cccc(S)c1	1489
ethyl	CCCC(=O)c1cccc(S)c1	CC[CH-]C(=O)c1cccc(S)c1	1493

## Hydrogenation of the C=N bond with [H][H]

substituent	molecule	product	reaction enthalpy (kJ/mol)
H	N=CCc1ccc(C(F)(F)F)cc1	NCCc1ccc(C(F)(F)F)cc1	-98
ethynyl	C#CC(=N)Cc1ccc(C(F)(F)F)cc1	C#CC(N)Cc1ccc(C(F)(F)F)cc1	-90
vinyl	C=CC(=N)Cc1ccc(C(F)(F)F)cc1	C=CC(N)Cc1ccc(C(F)(F)F)cc1	-82
2-furyl	N=C(Cc1ccc(C(F)(F)F)cc1)c1ccco1	NC(Cc1ccc(C(F)(F)F)cc1)c1ccco1	-81
methoxy	COC(=N)Cc1ccc(C(F)(F)F)cc1	COC(N)Cc1ccc(C(F)(F)F)cc1	-57
amino	N=C(N)Cc1ccc(C(F)(F)F)cc1	NC(N)Cc1ccc(C(F)(F)F)cc1	-56